Relaxed molecules: calculated positions (bohr); atoms in the order of the SMILES, hydrogens last

CC(=O)/C=C\C=C/C(C)(C)C

Bonds of each atom but hydrogen, with their lengths:
C1: C2 2.852, H12 2.061, H13 2.050, H14 2.060
C2: C1 2.852, O3 2.300, C4 2.799
O3: C2 2.300
C4: C2 2.799, C5 2.553, H15 2.047
C5: C4 2.553, C6 2.740, H16 2.043
C6: C5 2.740, C7 2.547, H17 2.038
C7: C6 2.547, C8 2.867, H18 2.051
C8: C7 2.867, C9 2.896, C10 2.896, C11 2.893
C9: C8 2.896, H19 2.062, H20 2.056, H21 2.059
C10: C8 2.896, H22 2.063, H23 2.059, H24 2.055
C11: C8 2.893, H25 2.060, H26 2.061, H27 2.061

Double bonds: C2=O3, C4=C5, C6=C7

C4=C5 Z: C2 and C6 on the same side
C6=C7 Z: C5 and C8 on the same side

| atom | x (bohr) | y (bohr) | z (bohr) |
| --- | --- | --- | --- |
| C1 | -5.282 | -7.391 | 1.528 |
| C2 | -2.959 | -5.746 | 1.345 |
| O3 | -0.875 | -6.574 | 1.858 |
| C4 | -3.431 | -3.118 | 0.504 |
| C5 | -1.701 | -1.268 | 0.184 |
| C6 | 1.000 | -1.460 | 0.600 |
| C7 | 2.703 | 0.402 | 0.252 |
| C8 | 2.341 | 3.105 | -0.631 |
| C9 | 1.227 | 3.200 | -3.303 |
| C10 | 0.671 | 4.595 | 1.207 |
| C11 | 4.944 | 4.366 | -0.703 |
| H12 | -6.177 | -7.544 | -0.322 |
| H13 | -4.761 | -9.254 | 2.207 |
| H14 | -6.658 | -6.535 | 2.800 |
| H15 | -5.389 | -2.664 | 0.114 |
| H16 | -2.428 | 0.534 | -0.447 |
| H17 | 1.677 | -3.272 | 1.243 |
| H18 | 4.647 | -0.104 | 0.668 |
| H19 | 1.130 | 5.156 | -3.948 |
| H20 | -0.668 | 2.407 | -3.387 |
| H21 | 2.410 | 2.146 | -4.618 |
| H22 | 0.534 | 6.558 | 0.589 |
| H23 | 1.481 | 4.572 | 3.100 |
| H24 | -1.231 | 3.827 | 1.327 |
| H25 | 5.815 | 4.352 | 1.164 |
| H26 | 4.777 | 6.325 | -1.321 |
| H27 | 6.200 | 3.383 | -2.008 |

OB(O)/C=C/C=C\Oc1ccccc1

Bonds of each atom but hydrogen, with their lengths:
O1: B2 2.578, H15 1.806
B2: O1 2.578, O3 2.575, C4 2.951
O3: B2 2.575, H16 1.808
C4: B2 2.951, C5 2.546, H17 2.056
C5: C4 2.546, C6 2.735, H18 2.052
C6: C5 2.735, C7 2.531, H19 2.042
C7: C6 2.531, O8 2.575, H20 2.046
O8: C7 2.575, C9 2.603
C9: O8 2.603, C10 2.625, C14 2.626
C10: C9 2.625, C11 2.622, H21 2.041
C11: C10 2.622, C12 2.633, H22 2.042
C12: C11 2.633, C13 2.624, H23 2.041
C13: C12 2.624, C14 2.630, H24 2.042
C14: C9 2.626, C13 2.630, H25 2.042

Double bonds: C4=C5, C6=C7
Aromatic bonds: C9:C10, C9:C14, C10:C11, C11:C12, C12:C13, C13:C14

C4=C5 E: B2 and C6 on opposite sides
C6=C7 Z: C5 and O8 on the same side

| atom | x (bohr) | y (bohr) | z (bohr) |
| --- | --- | --- | --- |
| O1 | -3.567 | -10.379 | 2.705 |
| B2 | -2.241 | -8.192 | 2.382 |
| O3 | 0.057 | -8.148 | 3.544 |
| C4 | -3.314 | -5.945 | 0.799 |
| C5 | -2.025 | -3.815 | 0.266 |
| C6 | -3.024 | -1.727 | -1.190 |
| C7 | -1.718 | 0.366 | -1.756 |
| O8 | 0.763 | 0.617 | -1.114 |
| C9 | 1.690 | 3.040 | -0.907 |
| C10 | 4.209 | 3.400 | -1.553 |
| C11 | 5.260 | 5.792 | -1.332 |
| C12 | 3.806 | 7.814 | -0.477 |
| C13 | 1.296 | 7.420 | 0.179 |
| C14 | 0.220 | 5.028 | -0.021 |
| H15 | -5.157 | -10.362 | 1.849 |
| H16 | 0.935 | -6.584 | 3.317 |
| H17 | -5.224 | -6.067 | 0.047 |
| H18 | -0.101 | -3.575 | 0.939 |
| H19 | -4.942 | -1.845 | -1.882 |
| H20 | -2.514 | 1.918 | -2.826 |
| H21 | 5.298 | 1.811 | -2.226 |
| H22 | 7.216 | 6.081 | -1.841 |
| H23 | 4.630 | 9.674 | -0.316 |
| H24 | 0.161 | 8.972 | 0.866 |
| H25 | -1.716 | 4.706 | 0.543 |